## Geometry of CC(=O)c1cc2cc(S(=O)(=O)COC(F)(F)F)nc(C)c2cc1O, C14H12F3NO5S (computed, isolated molecules, Å, at the energy minimum)

36
CC(=O)c1cc2cc(S(=O)(=O)COC(F)(F)F)nc(C)c2cc1O C14H12F3NO5S
F -5.1461 -1.3403 -1.9666
O -3.0035 -1.0608 2.5770
S -3.1734 0.1031 1.7637
H 1.8847 -1.4196 1.6424
C -1.6386 0.4188 0.9476
C -0.5319 -0.2975 1.2851
C 1.8840 -0.6435 0.8897
H 1.8559 2.1360 -1.8052
H -0.3977 2.3589 -2.6709
C -3.8841 -1.5124 -1.5659
N -1.6938 1.3908 0.0011
F -3.4619 -2.6881 -1.9823
C 4.3309 -2.1068 1.5732
C -4.2432 -0.2886 0.3851
C 3.0499 -0.3225 0.2216
C -0.6820 2.7551 -1.6958
H 4.8498 0.4955 -1.1309
H -4.2140 0.5654 -0.2882
H -5.2376 -0.4337 0.8042
C 1.8399 1.3657 -1.0489
H -0.5857 -1.0760 2.0325
C 4.3159 -1.0323 0.5227
C -0.5942 1.6940 -0.6439
H -1.7013 3.1243 -1.7431
O -3.7063 1.3121 2.3080
C 0.6576 1.0372 -0.3686
H -0.0120 3.5845 -1.4685
H 3.6438 -2.9097 1.3085
C 3.0217 0.7070 -0.7691
O -3.7685 -1.4792 -0.2267
O 5.3469 -0.7501 -0.0776
F -3.1574 -0.5640 -2.1637
H 4.0197 -1.7054 2.5367
H 5.3393 -2.4996 1.6487
C 0.6758 0.0197 0.6164
O 4.1172 1.0619 -1.4483

Rotational constants (GHz): 0.366, 0.115, 0.111